## Bonds broken and formed (computed, isolated molecules, 298.15 K, bond dissociation enthalpies in kJ/mol, from a machine-learned potential, ±2 kJ/mol)

CNCCc1ccccc1 + Cl -> CNCCc1ccc(Cl)cc1 + [H][H]: ΔH 62 kJ/mol
  broken: C-H in CNCCc1ccccc1 472, Cl-H in Cl 431
  formed: C-Cl in CNCCc1ccc(Cl)cc1 406, H-H in [H][H] 435